Electron affinities of radicals, calculated (gas phase, 298.15 K, ±0.02 eV)

radical	anion	electron affinity (eV)
[CH2]C(=O)OCC(=O)C=CCC(=O)O	[CH2-]C(=O)OCC(=O)C=CCC(=O)O	2.948
CC(=O)O[CH]C(=O)C=CCC(=O)O	CC(=O)O[CH-]C(=O)C=CCC(=O)O	3.013
CC(=O)OCC(=O)C=C[CH]C(=O)O	CC(=O)OCC(=O)C=C[CH-]C(=O)O	2.828
CC(=O)OCC(=O)C=CCC([O])=O	CC(=O)OCC(=O)C=CCC(=O)[O-]	3.998
COC(=O)[CH]CC(C)C(C)(C)C	COC(=O)[CH-]CC(C)C(C)(C)C	1.647
O=C[C]1CNC1=O	O=C[C-]1CNC1=O	2.816
O=CC1C[N]C1=O	O=CC1C[N-]C1=O	3.169
NC(=O)c1cnc(C[O])cn1	NC(=O)c1cnc(C[O-])cn1	2.622
[CH2]C(=O)Oc1cc(S(C)(=O)=O)cc(N(C)C)n1	[CH2-]C(=O)Oc1cc(S(C)(=O)=O)cc(N(C)C)n1	2.542
[CH2]S(=O)(=O)c1cc(OC(C)=O)nc(N(C)C)c1	[CH2-]S(=O)(=O)c1cc(OC(C)=O)nc(N(C)C)c1	2.610